Calculated positions (Å) and forces (eV/Å, ±0.009), distorted molecules. Atoms in the order of the SMILES, hydrogens last

OCC/N=C/[SiH3]

Energy above the relaxed shape: 2.159 eV

15
positions, forces
O 2.273 0.848 1.207 -0.068 -0.008 0.302
C 2.244 0.426 -0.175 -2.666 2.763 2.255
C 0.952 0.898 -0.797 -1.498 0.357 4.509
N -0.165 0.360 0.276 -1.923 -2.677 -5.102
C -1.156 -0.335 -0.396 2.037 2.553 0.275
Si -2.530 -1.146 0.651 -0.875 0.222 -4.530
H 1.450 0.583 1.721 1.414 0.248 -1.837
H 3.068 0.684 -0.732 2.158 2.353 -0.756
H 2.450 -0.543 -0.222 -0.553 -4.830 0.064
H 0.794 1.976 -0.516 0.639 -0.747 -1.355
H 0.796 0.531 -1.778 -0.508 0.075 -0.935
H -1.266 -0.300 -1.631 0.593 -0.224 3.045
H -2.589 -2.548 0.096 -0.228 0.458 0.390
H -3.816 -0.369 0.354 0.655 -0.610 0.240
H -2.196 -1.095 1.939 0.822 0.068 3.434

Nc1ccc(/C=C\CBr)cc1

Energy above the relaxed shape: 4.459 eV

21
positions, forces
N -1.352 -2.532 -2.685 -0.340 4.173 5.157
C -0.533 -1.683 -1.545 -3.870 -1.459 -5.218
C 0.616 -1.102 -1.951 6.773 0.213 -0.226
C 1.492 -0.444 -0.983 -10.392 -3.283 2.602
C 0.763 0.050 0.246 2.449 -1.443 -2.592
C 1.499 1.024 1.074 2.711 -7.554 -5.196
C 1.017 1.845 1.827 -4.585 8.361 5.800
C -0.351 2.436 1.900 -1.466 -0.988 0.001
Br -1.410 1.788 3.657 0.939 0.522 -1.581
C -0.489 -0.439 0.464 -2.607 -0.209 -1.041
C -1.270 -1.193 -0.546 4.648 1.853 3.764
H -1.916 -3.061 -2.001 0.906 -0.964 -1.621
H -0.554 -2.802 -3.147 1.340 -2.575 -1.370
H 1.219 -1.367 -2.935 -1.894 0.395 1.784
H 2.126 0.187 -1.250 6.442 4.493 -2.640
H 2.561 0.898 1.087 0.529 -0.068 -0.245
H 1.611 2.547 2.347 1.328 0.069 0.742
H -0.980 2.123 1.045 0.046 0.157 0.761
H -0.370 3.534 2.005 0.153 -0.724 0.170
H -1.034 -0.121 1.337 -0.085 -0.007 0.299
H -2.152 -1.583 -0.256 -3.025 -0.962 0.651

CC(=O)CCC(=C=O)C(C)(C)C

Energy above the relaxed shape: 10.082 eV

28
positions, forces
C -0.073 -0.818 -3.756 6.662 0.908 2.171
C -0.224 0.085 -2.623 -17.112 -6.167 -5.309
O -1.475 0.226 -2.174 3.883 -0.616 -1.254
C 0.639 0.718 -2.046 17.669 6.145 10.039
C 0.604 1.045 -0.389 -2.810 7.148 -8.606
C 0.453 -0.048 0.346 -3.117 -0.837 5.268
C 1.033 -1.109 0.132 5.090 -12.182 -3.922
O 1.483 -2.261 -0.229 -2.288 6.441 2.295
C -0.318 -0.028 1.643 0.754 0.833 2.601
C 0.197 1.195 2.438 2.042 2.292 3.134
C -1.763 0.087 1.544 1.304 0.506 -12.505
C -0.156 -1.319 2.546 3.555 6.868 1.126
H 0.642 -0.413 -4.493 0.161 -0.272 0.440
H -0.838 -1.094 -4.257 -5.741 -1.456 -2.726
H 0.370 -1.700 -3.269 0.194 -0.033 -0.543
H 1.800 -0.049 -1.928 -2.841 1.338 -0.950
H 1.285 1.521 -2.487 -1.239 -0.416 -0.225
H 1.431 1.732 -0.301 0.208 0.060 0.661
H -0.386 1.640 -0.599 1.519 -0.641 1.785
H 1.355 1.151 2.637 -2.018 -0.510 -0.084
H 0.179 2.337 2.126 -0.814 -2.537 -0.481
H -0.330 1.264 3.504 1.119 -0.434 -2.089
H -2.040 1.351 0.703 0.528 -3.480 2.321
H -2.199 0.250 2.368 -3.711 0.613 5.922
H -2.004 -0.815 0.729 -0.616 2.338 2.578
H 0.909 -1.424 2.672 0.750 0.294 0.859
H -0.310 -2.152 2.130 -2.490 -6.263 -3.554
H -0.628 -1.178 3.473 -0.637 0.060 1.048

C[S@@](=O)CC[C@@H]1CO1

Energy above the relaxed shape: 1.365 eV

18
positions, forces
C 1.268 -1.339 -2.608 10.083 0.664 3.109
S 1.242 -1.519 -0.778 -3.522 -1.710 -2.533
O 2.540 -1.213 -0.302 3.343 1.179 1.331
C 0.158 -0.129 -0.562 0.975 1.087 0.530
C -0.018 0.071 0.894 0.643 0.029 4.639
C -0.886 1.269 1.279 0.650 -2.015 -1.058
C -1.895 1.268 2.314 0.110 -2.394 0.343
O -2.239 1.104 0.915 -0.740 0.207 0.493
H 0.425 -1.543 -2.971 -6.848 -1.112 -3.193
H 2.058 -2.159 -2.925 -1.658 1.519 0.492
H 1.810 -0.344 -2.816 -1.362 -1.343 0.084
H 0.664 0.746 -1.007 -0.296 -0.250 0.035
H -0.804 -0.281 -0.984 -0.710 -0.388 -0.821
H 0.971 0.222 1.476 -1.089 -0.122 -1.309
H -0.438 -0.806 1.484 0.220 0.586 -1.274
H -0.446 2.144 0.934 0.461 1.916 -0.295
H -1.998 0.333 2.953 0.029 1.298 -0.941
H -2.218 2.171 2.753 -0.290 0.848 0.368

CC(=O)NCC(O)(C#N)C#N

Energy above the relaxed shape: 0.310 eV

18
positions, forces
C -0.430 1.925 -2.068 -1.072 0.196 -0.154
C -0.639 1.083 -0.862 0.330 -0.318 -0.743
O -1.283 1.487 0.079 -0.534 0.125 0.902
N -0.119 -0.177 -0.908 -1.298 0.675 2.020
C -0.367 -1.132 0.146 -0.820 0.330 0.124
C 0.416 -0.866 1.447 0.821 1.292 0.338
O -0.031 0.303 2.127 1.764 -2.139 1.260
C 0.300 -2.007 2.380 -0.383 0.366 -0.766
N 0.071 -2.968 2.970 0.037 -0.461 0.455
C 1.881 -0.727 1.078 -4.876 -0.364 1.480
N 2.946 -0.631 0.739 4.106 0.378 -1.322
H -1.385 2.029 -2.595 0.161 -0.278 0.069
H -0.176 2.921 -1.790 0.347 0.636 0.422
H 0.298 1.541 -2.725 0.798 -0.457 -0.810
H 0.505 -0.419 -1.596 1.459 -0.449 -1.719
H -0.112 -2.106 -0.239 -0.037 -0.377 0.033
H -1.441 -1.074 0.398 0.481 -0.261 -0.008
H -0.565 0.814 1.559 -1.286 1.106 -1.581

O=C(CC1CC1)OO[N+](=O)[O-]

Energy above the relaxed shape: 4.143 eV

18
positions, forces
O 1.791 1.329 -0.459 0.461 1.901 -1.407
C 1.391 0.265 -0.155 4.099 4.513 5.714
C 0.744 -0.654 -0.849 0.497 -9.330 -4.403
C -0.543 -0.267 -1.179 -5.348 3.588 -3.760
C -1.699 -1.221 -1.382 2.043 -3.652 0.977
C -1.659 -0.394 -0.201 -0.593 0.841 2.633
O 1.526 -0.120 1.178 -0.847 -1.604 0.332
O 2.100 0.811 2.016 2.119 -0.885 -0.932
N 1.141 1.960 2.367 -5.533 -15.516 -11.542
O 0.134 1.693 1.979 -8.448 0.044 -2.722
O 1.680 2.566 2.973 12.217 16.818 14.939
H 1.294 -0.915 -1.833 -0.439 0.535 1.541
H 0.633 -1.685 -0.328 0.616 1.705 -0.413
H -0.631 0.648 -1.950 0.294 -1.932 2.044
H -1.599 -2.348 -1.246 0.346 1.628 -0.121
H -2.439 -1.040 -2.040 -1.933 0.947 -2.444
H -1.374 -0.973 0.719 -0.503 1.145 -0.733
H -2.431 0.407 -0.127 0.952 -0.748 0.297

O=C(CBr)NC[SiH3]

Energy above the relaxed shape: 0.531 eV

15
positions, forces
O 1.336 -1.706 0.035 0.003 -0.019 0.073
C 0.453 -1.122 0.642 0.060 -0.063 0.004
C 0.331 -1.408 2.127 0.016 0.005 -0.021
Br -1.061 -0.457 3.094 0.001 0.006 -0.013
N -0.408 -0.254 0.082 0.181 -0.124 -0.232
C -0.348 0.074 -1.333 2.542 -1.739 -1.369
Si -0.010 1.906 -1.602 0.103 -0.108 -0.046
H 0.132 -2.466 2.256 -0.001 -0.009 0.003
H 1.272 -1.155 2.603 -0.007 0.004 0.007
H -1.095 0.180 0.675 -0.039 0.031 0.006
H 0.623 -0.639 -1.841 -2.961 2.123 1.623
H -1.271 -0.233 -1.830 0.121 -0.117 -0.049
H -0.063 2.217 -3.043 -0.005 0.001 -0.003
H 1.313 2.252 -1.054 -0.004 0.011 0.008
H -1.044 2.690 -0.895 -0.011 -0.003 0.011

CCC1=C[C@@H]1Oc1ccccc1

Energy above the relaxed shape: 10.675 eV

24
positions, forces
C 0.209 -0.629 -3.624 1.798 -4.514 -0.232
C 0.640 -0.810 -2.091 -0.976 6.596 -3.016
C -0.360 -1.424 -1.350 6.242 4.621 -1.160
C -1.351 -2.041 -1.097 -7.431 -3.807 -7.049
C -0.778 -1.742 -0.072 3.938 6.228 11.943
O -1.460 -0.528 0.823 2.095 -4.519 -2.744
C -0.533 0.062 1.539 -2.004 5.885 2.015
C 0.945 0.337 1.465 -15.093 -15.770 -10.124
C 1.410 1.166 2.092 14.893 12.950 9.022
C 0.928 2.085 2.874 -4.152 5.406 4.393
C -0.519 1.998 2.876 -0.982 4.522 5.871
C -1.332 1.101 2.283 0.415 -3.427 -0.549
H 0.979 -0.237 -4.267 0.257 0.635 0.143
H 0.202 -1.711 -3.935 0.090 0.561 -0.283
H -0.765 -0.375 -4.006 -0.510 1.024 1.119
H 0.658 0.395 -1.896 0.152 -2.767 0.882
H 1.592 -1.179 -1.813 1.150 -0.381 -0.578
H -2.011 -2.437 -1.581 -7.621 -4.634 -4.396
H -0.216 -2.326 0.503 1.743 -2.083 3.383
H 1.237 -0.228 0.705 2.758 -2.282 -2.634
H 2.512 1.244 2.041 -0.083 -0.053 -0.306
H 1.515 3.031 3.549 -1.792 -3.411 -2.373
H -1.114 2.710 3.786 1.753 -1.592 -2.935
H -2.529 0.923 2.418 3.357 0.814 -0.392